**Electron affinities of radicals, computed (gas phase, 298.15 K, from a machine-learned potential, ±0.4 kcal/mol)**

radical: anion, electron affinity (kcal/mol)
- NCO[O]: NCO[O-], 32.6
- [NH]COO: [NH-]COO, 42.9
- CC#CCOC=C[S]: CC#CCOC=C[S-], 45.4